# Deprotonation enthalpies of COc1cc(C(N)=O)ccn1 (calculated, gas phase, 298.15 K, from a machine-learned potential, ±0.5 kcal/mol)

ion formed	atom	deprotonation enthalpy (kcal/mol)
COc1cc(C([NH-])=O)ccn1	N	349.0